**Acidities of O=C(O)C(=O)COc1ccccc1 (computed, gas phase, 298.15 K, machine-learned potential, ±2 kJ/mol)**

ion formed: atom; deprotonation enthalpy (kJ/mol)
O=C([O-])C(=O)COc1ccccc1: O; 1375
O=C(O)C(=O)[CH-]Oc1ccccc1: C; 1384